# Bond dissociation enthalpies, computed (gas phase, 298.15 K, ±0.6 kcal/mol)

## CSc1cccc2cc(C(=O)O)[nH]c12

| bond | radicals formed | bond dissociation enthalpy (kcal/mol) |
| --- | --- | --- |
| C-H | CSc1cccc2[c]c(C(=O)O)[nH]c12 + [H] | 120.6 |
| C-C | CSc1cccc2c[c][nH]c12 + O=[C]O | 115.3 |
| C-H | CSc1[c]ccc2cc(C(=O)O)[nH]c12 + [H] | 113.7 |
| C-H | CSc1cc[c]c2cc(C(=O)O)[nH]c12 + [H] | 113.5 |
| C-H | CSc1c[c]cc2cc(C(=O)O)[nH]c12 + [H] | 113.1 |
| O-H | CSc1cccc2cc(C([O])=O)[nH]c12 + [H] | 111.5 |
| C-O | CSc1cccc2cc([C]=O)[nH]c12 + [OH] | 110.1 |
| N-H | CSc1cccc2c1[N]C(C(=O)O)=C2 + [H] | 94.3 |
| C-H | [CH2]Sc1cccc2cc(C(=O)O)[nH]c12 + [H] | 94.1 |
| C-S | C[S] + O=C(O)c1cc2ccc[c]c2[nH]1 | 88.7 |
| C-S | [CH3] + O=C(O)c1cc2cccc([S])c2[nH]1 | 63.9 |

## CC(=O)c1cccc(C=CCC(=O)O)c1

| bond | radicals formed | bond dissociation enthalpy (kcal/mol) |
| --- | --- | --- |
| C-C | CC(=O)c1c[c]ccc1 + [CH]=CCC(=O)O | 117.0 |
| C-H | CC(=O)c1c[c]cc(C=CCC(=O)O)c1 + [H] | 113.1 |
| C-H | CC(=O)c1cc[c]c(C=CCC(=O)O)c1 + [H] | 112.4 |
| C-H | CC(=O)c1[c]ccc(C=CCC(=O)O)c1 + [H] | 112.2 |
| C-H | CC(=O)c1[c]c(C=CCC(=O)O)ccc1 + [H] | 111.9 |
| C-H | CC(=O)c1cccc(C=[C]CC(=O)O)c1 + [H] | 109.9 |
| O-H | CC(=O)c1cccc(C=CCC([O])=O)c1 + [H] | 109.8 |
| C-O | CC(=O)c1cccc(C=CC[C]=O)c1 + [OH] | 109.2 |
| C-H | CC(=O)c1cccc([C]=CCC(=O)O)c1 + [H] | 105.2 |
| C-C | [CH]=Cc1cccc(C(C)=O)c1 + [CH2]C(=O)O | 98.0 |
| C-C | C[C]=O + O=C(O)CC=Cc1c[c]ccc1 | 97.9 |
| C-H | [CH2]C(=O)c1cccc(C=CCC(=O)O)c1 + [H] | 96.4 |
| C-C | [CH3] + O=[C]c1cccc(C=CCC(=O)O)c1 | 85.0 |
| C-H | CC(=O)c1cccc(C=C[CH]C(=O)O)c1 + [H] | 77.3 |
| C-C | [CH2]C=Cc1cccc(C(C)=O)c1 + O=[C]O | 73.5 |

## CC(=O)Nc1ncccn1

| bond | radicals formed | bond dissociation enthalpy (kcal/mol) |
| --- | --- | --- |
| C-H | CC(=O)Nc1nc[c]cn1 + [H] | 116.0 |
| C-N | CC([NH])=O + [c]1ncccn1 | 112.7 |
| N-H | CC(=O)[N]c1ncccn1 + [H] | 107.0 |
| C-H | CC(=O)Nc1n[c]ccn1 + [H] | 106.9 |
| C-H | [CH2]C(=O)Nc1ncccn1 + [H] | 98.0 |
| C-N | C[C]=O + [NH]c1ncccn1 | 92.0 |
| C-C | [CH3] + O=[C]Nc1ncccn1 | 88.6 |